# Isomers (computed, isolated molecules, 298.15 K, machine-learned potential, ±0.2 kcal/mol)

## C7H9F3

isomer	enthalpy above the lowest of these (kcal/mol)
C=C(C)[C@@H]1C[C@@H]1C(F)(F)F	2.3
C=C(C)[C@@H]1C[C@H]1C(F)(F)F	0.0

## C5H9NO2Si

isomer	enthalpy above the lowest of these (kcal/mol)
O=[N+]([O-])/C=C(\[SiH3])C1CC1	0.0
O=[N+]([O-])/C=C(/[SiH3])C1CC1	4.3